## Computed conformers (gas phase, atoms numbered as in the SMILES, hydrogens last, machine-learned potential, ±0.004 eV)

### Fc1ccc(/C=C/C=C\C=C\OC(F)(F)F)cc1

conformer: shape | ΔE (eV)
1: C4-C5-C6-C7 -169°; C6-C7-C8-C9 -179°; C8-C9-C10-C11 179°; C10-C11-O12-C13 -174°; C11-O12-C13-F14 -180° | 0.000
2: C4-C5-C6-C7 -178°; C6-C7-C8-C9 180°; C8-C9-C10-C11 -179°; C10-C11-O12-C13 1°; C11-O12-C13-F14 180° | 0.049
3: C4-C5-C6-C7 -176°; C6-C7-C8-C9 173°; C8-C9-C10-C11 -42°; C10-C11-O12-C13 -177°; C11-O12-C13-F14 60° | 0.110

### N#C/C=C/C=C/C=C\Br

1: C3-C4-C5-C6 180°; C5-C6-C7-C8 180° | 0.000
2: C3-C4-C5-C6 24°; C5-C6-C7-C8 -179° | 0.137
3: C3-C4-C5-C6 -179°; C5-C6-C7-C8 18° | 0.165

15
N#C/C=C/C=C/C=C\Br conformer 1, 0.000 eV
N 1.246 -1.390 -4.664
C 0.659 -0.943 -3.770
C -0.080 -0.387 -2.685
C 0.374 -0.421 -1.418
C -0.358 0.137 -0.309
C 0.097 0.102 0.960
C -0.637 0.662 2.068
C -0.255 0.667 3.350
Br 1.355 -0.078 3.971
H -1.031 0.067 -2.926
H 1.331 -0.884 -1.209
H -1.316 0.600 -0.524
H 1.053 -0.362 1.171
H -1.592 1.127 1.849
H -0.848 1.103 4.137

15
N#C/C=C/C=C/C=C\Br conformer 2, 0.137 eV
N -0.867 0.121 4.740
C -0.577 0.047 3.621
C -0.216 -0.067 2.246
C -0.042 1.018 1.470
C 0.299 0.979 0.057
C 0.038 -0.056 -0.765
C 0.412 -0.056 -2.159
C 0.178 -1.037 -3.039
Br -0.708 -2.639 -2.613
H -0.076 -1.069 1.865
H -0.143 1.994 1.928
H 0.775 1.863 -0.351
H -0.490 -0.926 -0.393
H 0.935 0.816 -2.536
H 0.482 -0.987 -4.071

15
N#C/C=C/C=C/C=C\Br conformer 3, 0.165 eV
N -2.098 -3.011 3.320
C -1.508 -2.557 2.431
C -0.780 -2.014 1.332
C -0.669 -0.686 1.139
C 0.059 -0.111 0.035
C 0.158 1.227 -0.117
C 0.853 1.971 -1.152
C 1.294 1.609 -2.364
Br 1.128 -0.082 -3.160
H -0.318 -2.720 0.656
H -1.147 -0.010 1.838
H 0.532 -0.789 -0.660
H -0.316 1.845 0.638
H 1.027 3.016 -0.923
H 1.785 2.313 -3.015

### N#C/C=C/C=C\C=C\Br

1: C3-C4-C5-C6 -180°; C5-C6-C7-C8 -179° | 0.000
2: C3-C4-C5-C6 174°; C5-C6-C7-C8 -43° | 0.130
3: C3-C4-C5-C6 40°; C5-C6-C7-C8 -174° | 0.147
4: C3-C4-C5-C6 41°; C5-C6-C7-C8 47° | 0.338

15
N#C/C=C/C=C\C=C\Br conformer 1, 0.000 eV
N -2.900 3.540 -0.805
C -2.447 2.688 -0.162
C -1.902 1.645 0.642
C -0.910 0.849 0.200
C -0.355 -0.212 1.007
C 0.640 -1.045 0.631
C 1.331 -1.030 -0.641
C 2.299 -1.914 -0.907
Br 3.226 -1.944 -2.533
H -2.325 1.519 1.629
H -0.520 1.015 -0.795
H -0.782 -0.339 1.994
H 0.960 -1.801 1.338
H 1.067 -0.296 -1.390
H 2.618 -2.675 -0.210

15
N#C/C=C/C=C\C=C\Br conformer 2, 0.130 eV
N 2.661 0.787 3.252
C 1.851 0.165 2.703
C 0.847 -0.605 2.046
C 0.486 -0.362 0.772
C -0.510 -1.154 0.084
C -1.006 -0.894 -1.143
C -0.721 0.275 -1.975
C -0.672 1.521 -1.500
Br -0.311 3.002 -2.595
H 0.383 -1.393 2.623
H 0.971 0.439 0.231
H -0.849 -2.049 0.590
H -1.676 -1.625 -1.578
H -0.598 0.112 -3.038
H -0.859 1.781 -0.470

15
N#C/C=C/C=C\C=C\Br conformer 3, 0.147 eV
N 3.342 0.521 -2.682
C 2.337 0.322 -2.140
C 1.107 0.063 -1.463
C 0.160 1.009 -1.340
C -1.120 0.832 -0.665
C -1.345 0.158 0.482
C -0.342 -0.461 1.326
C -0.687 -1.203 2.383
Br 0.580 -1.995 3.513
H 0.965 -0.938 -1.081
H 0.336 1.969 -1.812
H -1.964 1.326 -1.129
H -2.367 0.105 0.838
H 0.705 -0.299 1.108
H -1.709 -1.408 2.664

15
N#C/C=C/C=C\C=C\Br conformer 4, 0.338 eV
N 1.517 -1.220 3.549
C 0.999 -1.109 2.519
C 0.346 -0.966 1.257
C 1.035 -0.992 0.106
C 0.447 -0.889 -1.231
C -0.549 -0.089 -1.646
C -1.239 0.964 -0.890
C -0.597 1.887 -0.176
Br -1.494 3.236 0.771
H -0.725 -0.831 1.276
H 2.104 -1.165 0.154
H 0.883 -1.553 -1.969
H -0.887 -0.218 -2.668
H -2.318 1.017 -0.978
H 0.477 1.928 -0.075

### N#C/C=C/C=C/C=C/C(=O)O

1: C3-C4-C5-C6 180°; C5-C6-C7-C8 180°; C7-C8-C9-O10 1°; C8-C9-O11-H18 -180° | 0.000
2: C3-C4-C5-C6 -180°; C5-C6-C7-C8 -180°; C7-C8-C9-O10 -179°; C8-C9-O11-H18 -180° | 0.019
3: C3-C4-C5-C6 179°; C5-C6-C7-C8 -23°; C7-C8-C9-O10 1°; C8-C9-O11-H18 -180° | 0.137
4: C3-C4-C5-C6 25°; C5-C6-C7-C8 -180°; C7-C8-C9-O10 0°; C8-C9-O11-H18 180° | 0.141
5: C3-C4-C5-C6 180°; C5-C6-C7-C8 -180°; C7-C8-C9-O10 0°; C8-C9-O11-H18 0° | 0.243

18
N#C/C=C/C=C/C=C/C(=O)O conformer 1, 0.000 eV
N -0.406 5.208 -2.908
C -0.636 4.341 -2.174
C -0.935 3.285 -1.264
C -0.181 2.172 -1.192
C -0.463 1.091 -0.281
C 0.291 -0.026 -0.219
C 0.012 -1.112 0.688
C 0.752 -2.230 0.753
C 0.398 -3.295 1.709
O -0.537 -3.278 2.470
O 1.263 -4.328 1.636
H -1.801 3.418 -0.630
H 0.679 2.071 -1.844
H -1.321 1.194 0.374
H 1.148 -0.127 -0.877
H -0.841 -1.022 1.352
H 1.615 -2.386 0.122
H 0.964 -4.976 2.286

18
N#C/C=C/C=C/C=C/C(=O)O conformer 2, 0.019 eV
N -3.889 -4.163 1.680
C -3.429 -3.202 1.224
C -2.881 -2.013 0.658
C -1.564 -1.741 0.708
C -0.990 -0.544 0.145
C 0.330 -0.273 0.196
C 0.909 0.925 -0.364
C 2.225 1.192 -0.312
C 2.835 2.403 -0.880
O 4.017 2.637 -0.852
O 1.942 3.243 -1.447
H -3.577 -1.335 0.183
H -0.895 -2.442 1.191
H -1.661 0.159 -0.336
H 1.001 -0.977 0.676
H 0.244 1.631 -0.845
H 2.924 0.513 0.156
H 2.458 3.987 -1.781

18
N#C/C=C/C=C/C=C/C(=O)O conformer 3, 0.137 eV
N 2.930 0.329 5.012
C 2.173 0.377 4.137
C 1.228 0.442 3.071
C 1.548 0.089 1.812
C 0.607 0.142 0.721
C 0.938 -0.202 -0.539
C 0.030 -0.179 -1.675
C -1.307 -0.251 -1.598
C -2.116 -0.197 -2.830
O -1.689 -0.103 -3.952
O -3.434 -0.267 -2.552
H 0.234 0.787 3.322
H 2.553 -0.252 1.596
H -0.395 0.492 0.943
H 1.962 -0.497 -0.741
H 0.465 -0.117 -2.665
H -1.835 -0.366 -0.662
H -3.891 -0.228 -3.402

18
N#C/C=C/C=C/C=C/C(=O)O conformer 4, 0.141 eV
N 5.686 0.857 -0.001
C 4.531 0.771 0.039
C 3.108 0.678 0.070
C 2.466 0.005 1.042
C 1.022 -0.152 1.121
C 0.181 -0.095 0.070
C -1.247 -0.246 0.210
C -2.102 -0.198 -0.824
C -3.548 -0.365 -0.593
O -4.074 -0.548 0.475
O -4.242 -0.291 -1.748
H 2.574 1.189 -0.718
H 3.055 -0.437 1.835
H 0.610 -0.355 2.103
H 0.571 0.048 -0.932
H -1.653 -0.406 1.203
H -1.768 -0.041 -1.840
H -5.170 -0.414 -1.512

### N#C/C=C/C=C/C=C\C(=O)O

1: C3-C4-C5-C6 -180°; C5-C6-C7-C8 180°; C7-C8-C9-O10 0°; C8-C9-O11-H18 180° | 0.000
2: C3-C4-C5-C6 -179°; C5-C6-C7-C8 -179°; C7-C8-C9-O10 -180°; C8-C9-O11-H18 180° | 0.068
3: C3-C4-C5-C6 20°; C5-C6-C7-C8 179°; C7-C8-C9-O10 -2°; C8-C9-O11-H18 180° | 0.127
4: C3-C4-C5-C6 23°; C5-C6-C7-C8 179°; C7-C8-C9-O10 179°; C8-C9-O11-H18 180° | 0.202
5: C3-C4-C5-C6 180°; C5-C6-C7-C8 2°; C7-C8-C9-O10 -2°; C8-C9-O11-H18 180° | 0.224

18
N#C/C=C/C=C/C=C\C(=O)O conformer 1, 0.000 eV
N 0.480 -4.815 -3.019
C 0.258 -3.693 -2.830
C -0.021 -2.311 -2.616
C 0.104 -1.737 -1.405
C -0.173 -0.342 -1.170
C -0.045 0.232 0.045
C -0.329 1.634 0.245
C -0.243 2.325 1.398
C 0.166 1.752 2.693
O 0.472 0.607 2.922
O 0.160 2.700 3.654
H -0.339 -1.740 -3.477
H 0.425 -2.335 -0.562
H -0.495 0.255 -2.017
H 0.275 -0.352 0.896
H -0.644 2.183 -0.635
H -0.484 3.378 1.410
H 0.433 2.259 4.467

18
N#C/C=C/C=C/C=C\C(=O)O conformer 2, 0.068 eV
N -5.347 0.043 1.658
C -4.241 -0.303 1.652
C -2.883 -0.737 1.654
C -1.968 -0.212 0.818
C -0.589 -0.630 0.797
C 0.322 -0.085 -0.037
C 1.699 -0.522 -0.032
C 2.731 -0.083 -0.780
C 2.748 0.966 -1.814
O 3.747 1.269 -2.419
O 1.564 1.575 -2.045
H -2.620 -1.512 2.361
H -2.269 0.563 0.123
H -0.289 -1.412 1.487
H 0.022 0.694 -0.722
H 1.927 -1.312 0.675
H 3.705 -0.528 -0.641
H 1.740 2.226 -2.736

18
N#C/C=C/C=C/C=C\C(=O)O conformer 3, 0.127 eV
N -1.275 -3.968 3.366
C -0.930 -3.191 2.578
C -0.525 -2.232 1.603
C 0.773 -1.943 1.399
C 1.258 -0.960 0.444
C 0.514 0.036 -0.079
C 1.071 0.963 -1.036
C 0.429 1.977 -1.648
C -0.993 2.311 -1.449
O -1.791 1.733 -0.751
O -1.331 3.396 -2.176
H -1.313 -1.759 1.034
H 1.515 -2.485 1.971
H 2.301 -1.039 0.158
H -0.516 0.178 0.214
H 2.118 0.822 -1.282
H 0.961 2.607 -2.344
H -2.267 3.554 -2.003

18
N#C/C=C/C=C/C=C\C(=O)O conformer 4, 0.202 eV
N -5.228 -0.335 0.587
C -4.082 -0.168 0.549
C -2.669 0.018 0.512
C -2.120 1.178 0.109
C -0.689 1.428 0.024
C 0.252 0.469 -0.094
C 1.655 0.806 -0.160
C 2.719 -0.014 -0.267
C 2.754 -1.485 -0.339
O 3.780 -2.107 -0.456
O 1.553 -2.101 -0.262
H -2.063 -0.815 0.839
H -2.780 1.993 -0.157
H -0.379 2.466 0.037
H -0.032 -0.570 -0.163
H 1.875 1.868 -0.120
H 3.709 0.415 -0.310
H 1.746 -3.045 -0.328

### N#C/C=C/C=C\C=C/C(=O)O

1: C3-C4-C5-C6 180°; C5-C6-C7-C8 -180°; C7-C8-C9-O10 180°; C8-C9-O11-H18 180° | 0.000
2: C3-C4-C5-C6 40°; C5-C6-C7-C8 -171°; C7-C8-C9-O10 3°; C8-C9-O11-H18 -180° | 0.066
3: C3-C4-C5-C6 -39°; C5-C6-C7-C8 170°; C7-C8-C9-O10 177°; C8-C9-O11-H18 180° | 0.136
4: C3-C4-C5-C6 -176°; C5-C6-C7-C8 54°; C7-C8-C9-O10 1°; C8-C9-O11-H18 -180° | 0.141
5: C3-C4-C5-C6 180°; C5-C6-C7-C8 180°; C7-C8-C9-O10 0°; C8-C9-O11-H18 0° | 0.169

18
N#C/C=C/C=C\C=C/C(=O)O conformer 1, 0.000 eV
N 1.984 -4.831 1.529
C 1.863 -3.682 1.617
C 1.723 -2.268 1.741
C 0.953 -1.550 0.902
C 0.814 -0.119 1.035
C 0.072 0.696 0.250
C -0.720 0.248 -0.875
C -1.482 0.986 -1.708
C -1.726 2.440 -1.715
O -2.437 2.974 -2.530
O -1.099 3.143 -0.747
H 2.268 -1.794 2.546
H 0.428 -2.069 0.113
H 1.366 0.334 1.850
H 0.067 1.750 0.475
H -0.706 -0.813 -1.087
H -2.012 0.488 -2.506
H -1.357 4.063 -0.890

18
N#C/C=C/C=C\C=C/C(=O)O conformer 2, 0.066 eV
N -1.975 -4.475 1.169
C -1.644 -3.471 0.694
C -1.246 -2.223 0.125
C -0.452 -2.164 -0.958
C -0.010 -0.934 -1.602
C 0.370 0.213 -0.999
C 0.522 0.379 0.433
C 0.727 1.537 1.089
C 0.767 2.867 0.455
O 0.574 3.128 -0.708
O 1.060 3.819 1.366
H -1.642 -1.331 0.589
H -0.154 -3.096 -1.424
H 0.028 -0.966 -2.684
H 0.621 1.060 -1.620
H 0.508 -0.524 1.031
H 0.879 1.526 2.158
H 1.069 4.655 0.885

18
N#C/C=C/C=C\C=C/C(=O)O conformer 3, 0.136 eV
N -2.146 -4.496 0.469
C -1.588 -3.485 0.566
C -0.917 -2.230 0.683
C 0.421 -2.156 0.790
C 1.182 -0.921 0.924
C 0.959 0.253 0.295
C -0.035 0.455 -0.740
C -0.451 1.616 -1.283
C -0.069 2.995 -0.934
O -0.475 3.956 -1.540
O 0.769 3.118 0.119
H -1.540 -1.348 0.714
H 0.982 -3.082 0.832
H 2.032 -0.973 1.594
H 1.597 1.086 0.543
H -0.473 -0.444 -1.157
H -1.168 1.589 -2.090
H 0.921 4.067 0.215

18
N#C/C=C/C=C\C=C/C(=O)O conformer 4, 0.141 eV
N -3.641 1.991 1.330
C -2.577 1.610 1.586
C -1.267 1.152 1.915
C -0.625 0.240 1.164
C 0.700 -0.234 1.492
C 1.427 -1.078 0.739
C 1.041 -1.691 -0.533
C 0.606 -1.127 -1.671
C 0.488 0.323 -1.934
O 0.776 1.228 -1.193
O 0.008 0.529 -3.180
H -0.806 1.583 2.793
H -1.115 -0.163 0.288
H 1.118 0.104 2.432
H 2.373 -1.423 1.141
H 1.166 -2.769 -0.562
H 0.371 -1.763 -2.512
H -0.042 1.487 -3.293